Relaxed molecules: calculated positions (Å); atoms in the order of the SMILES, hydrogens last

18
C5H8BF3O
C -1.093 1.619 2.195
C -0.652 1.032 1.064
C -0.729 1.767 -0.249
B -0.078 -0.390 1.233
C 0.526 -1.323 0.135
O 0.510 -0.748 -1.188
C 1.062 -1.504 -2.140
F 0.467 -2.697 -2.265
F 2.359 -1.751 -1.916
F 0.956 -0.867 -3.293
H -1.510 2.619 2.197
H -1.044 1.104 3.145
H 0.261 1.890 -0.683
H -1.180 2.750 -0.120
H -1.314 1.207 -0.977
H -0.074 -0.868 2.327
H -0.023 -2.270 0.125
H 1.556 -1.569 0.412

Bonds of each atom but hydrogen, with their lengths:
C1: C2 1.348, H11 1.083, H12 1.082
C2: C1 1.348, C3 1.507, B4 1.543
C3: C2 1.507, H13 1.088, H14 1.089, H15 1.089
B4: C2 1.543, C5 1.562, H16 1.194
C5: B4 1.562, O6 1.443, H17 1.095, H18 1.095
O6: C5 1.443, C7 1.335
C7: O6 1.335, F8 1.339, F9 1.339, F10 1.322
F8: C7 1.339
F9: C7 1.339
F10: C7 1.322

Double bond: C1=C2

SMILES: C=C(C)BCOC(F)(F)F

33
C13H18O2
C 4.029 -2.014 -1.102
C 3.512 -0.780 -1.126
C 3.931 0.241 -2.141
C 2.445 -0.359 -0.155
C 1.058 -0.440 -0.790
O 0.751 -1.771 -1.170
C -0.025 0.001 0.177
O 0.268 1.348 0.512
C -1.419 -0.131 -0.432
C -2.477 0.332 0.531
C -2.997 1.625 0.461
C -3.933 2.069 1.391
C -4.361 1.223 2.406
C -3.850 -0.070 2.486
C -2.916 -0.509 1.557
H 4.775 -2.324 -1.821
H 3.736 -2.728 -0.345
H 3.071 0.623 -2.693
H 4.643 -0.171 -2.852
H 4.390 1.095 -1.641
H 2.611 0.665 0.179
H 2.450 -1.012 0.721
H 1.013 0.223 -1.663
H 1.551 -2.151 -1.546
H 0.035 -0.634 1.070
H -0.466 1.688 1.031
H -1.453 0.467 -1.344
H -1.577 -1.174 -0.705
H -2.671 2.282 -0.335
H -4.328 3.073 1.318
H -5.089 1.565 3.128
H -4.183 -0.734 3.271
H -2.525 -1.516 1.621

Bonds of each atom but hydrogen, with their lengths:
C1: C2 1.338, H16 1.081, H17 1.081
C2: C1 1.338, C3 1.499, C4 1.503
C3: C2 1.499, H18 1.091, H19 1.087, H20 1.091
C4: C2 1.503, C5 1.528, H21 1.090, H22 1.093
C5: C4 1.528, O6 1.418, C7 1.517, H23 1.097
O6: C5 1.418, H24 0.962
C7: C5 1.517, O8 1.419, C9 1.527, H25 1.097
O8: C7 1.419, H26 0.961
C9: C7 1.527, C10 1.504, H27 1.091, H28 1.090
C10: C9 1.504, C11 1.395, C15 1.397
C11: C10 1.395, C12 1.392, H29 1.082
C12: C11 1.392, C13 1.389, H30 1.081
C13: C12 1.389, C14 1.393, H31 1.081
C14: C13 1.393, C15 1.389, H32 1.081
C15: C10 1.397, C14 1.389, H33 1.082

Double bond: C1=C2
Aromatic bonds: C10:C11, C10:C15, C11:C12, C12:C13, C13:C14, C14:C15

C5 [C@@H]: H23, O6, C7 clockwise seen from C4
C7 [C@@H]: H25, O8, C9 clockwise seen from C5

SMILES: C=C(C)C[C@@H](O)[C@@H](O)Cc1ccccc1

25
C9H14O2
C -2.593 -0.806 -0.161
C -2.421 0.593 0.416
C -1.174 0.712 1.250
C -0.475 2.026 1.387
C 0.147 0.929 0.546
C 1.341 0.239 1.051
C 2.341 -0.257 0.315
C 2.405 -0.172 -1.191
C 1.593 -1.283 -1.802
O 0.470 -1.178 -2.223
O 2.258 -2.457 -1.792
H -3.504 -0.879 -0.754
H -2.654 -1.547 0.638
H -1.749 -1.064 -0.799
H -3.289 0.862 1.023
H -2.371 1.324 -0.394
H -1.130 0.058 2.113
H -0.892 2.872 0.862
H 0.009 2.260 2.324
H 0.070 1.044 -0.526
H 1.395 0.117 2.129
H 3.147 -0.781 0.809
H 3.435 -0.262 -1.526
H 1.994 0.767 -1.551
H 1.648 -3.114 -2.148

Bonds of each atom but hydrogen, with their lengths:
C1: C2 1.523, H12 1.089, H13 1.091, H14 1.089
C2: C1 1.523, C3 1.505, H15 1.093, H16 1.092
C3: C2 1.505, C4 1.495, C5 1.513, H17 1.084
C4: C3 1.495, C5 1.516, H18 1.079, H19 1.080
C5: C3 1.513, C4 1.516, C6 1.469, H20 1.081
C6: C5 1.469, C7 1.337, H21 1.086
C7: C6 1.337, C8 1.510, H22 1.081
C8: C7 1.510, C9 1.506, H23 1.087, H24 1.086
C9: C8 1.506, O10 1.204, O11 1.349
O10: C9 1.204
O11: C9 1.349, H25 0.965

Double bonds: C6=C7, C9=O10

C6=C7 Z: C5 and C8 on the same side

SMILES: CC[C@@H]1C[C@H]1/C=C\CC(=O)O